**Computed reaction thermochemistry (gas phase, 298.15 K, machine-learned potential, ±0.5 kcal/mol)**

| reaction | type | reaction enthalpy (kcal/mol) | Gibbs energy of reaction (kcal/mol) |
| --- | --- | --- | --- |
| N#CCC#CCN + hydrogen bromide, Br → N#CCC#CCBr + ammonia, N | reverse of the exchange of bromine for amino | -2.7 | -3.1 |